Calculated geometry (isolated molecules, Å, at the energy minimum)

55
C19H31N3OS
C -2.236 -3.222 -2.217
H 1.054 2.887 5.259
H 0.638 -3.841 -2.576
H 1.049 4.010 3.911
H -3.531 -4.291 -1.082
H -2.532 -2.829 -4.341
C -0.798 2.871 4.062
C -0.995 1.880 2.900
H -1.942 -1.801 0.189
C 1.894 0.373 0.682
H 2.264 1.800 -3.010
C 2.875 2.425 -2.362
H -1.567 0.223 0.849
C 1.341 1.964 3.299
C -1.757 -3.198 -3.672
H 1.546 3.234 0.917
H 1.392 0.994 3.803
C 0.526 3.074 1.252
C 2.861 1.979 -0.920
C -0.410 3.951 0.887
H -0.692 1.263 -0.285
C -1.090 -1.763 -0.501
C -0.489 -2.352 -3.650
C 0.516 0.551 1.341
H -2.304 -6.218 -0.834
H -1.853 2.127 2.276
O 3.561 2.522 -0.077
H -1.253 3.833 3.836
H 3.903 2.420 -2.715
N -0.329 -0.753 -0.566
H -0.738 -1.294 -3.541
H -0.156 4.795 0.260
H 1.005 -2.199 -2.032
N 2.007 0.970 -0.632
H -1.290 -5.751 -2.214
H 0.115 -2.465 -4.548
S -0.774 -4.423 -0.261
H 2.677 0.809 1.297
H -2.935 -2.403 -2.042
H -1.442 3.867 1.200
C 0.214 -2.853 -2.390
H 2.094 -0.694 0.587
H 2.345 2.227 2.968
H -1.168 0.875 3.293
H -1.269 2.499 4.970
H -1.515 -4.218 -3.978
C 0.338 1.863 2.134
N -2.890 -4.469 -1.844
H 2.512 3.450 -2.408
C -0.615 0.361 0.325
C -0.915 -2.982 -1.361
H 0.434 -0.257 2.078
C 0.731 3.017 4.228
H 1.472 0.542 -1.367
C -1.877 -5.380 -1.376
SMILES: C=CC1([C@@H](C/N=C/[C@]23CCC[C@H]2NCS3)CNC(C)=O)CCCC1

22
C8H10O4
H -2.784 -0.829 -3.989
H 0.875 -1.609 0.777
C 1.213 -0.571 0.735
C 3.606 -1.286 0.153
C -3.126 0.402 -2.118
H -2.969 2.200 -1.043
O -1.010 0.138 1.411
H 3.301 -2.331 0.093
C 0.397 0.284 1.679
H 4.627 -1.218 0.513
O 3.095 0.077 2.040
O -2.760 0.589 0.240
H 3.539 -0.872 -0.853
O -0.789 1.515 -0.369
C -2.947 -0.253 -3.112
H 1.078 -0.237 -0.295
H -4.419 1.234 -0.685
C -3.359 1.193 -0.913
C 2.685 -0.532 1.075
H 0.676 1.331 1.598
C -1.446 0.815 0.355
H 0.518 -0.040 2.707
SMILES: C#CCOC(=O)OCCC(C)=O